**Conformers, calculated (gas phase, atoms numbered as in the SMILES, hydrogens last, ±0.004 eV)**

CC/C(O)=C/c1cccs1:

conformer  shape                                                  energy above the lowest (eV)
1          C1-C2-C3-O4 64°; C2-C3-O4-H16 175°; C3-C5-C6-C7 -41°   0.000
2          C1-C2-C3-O4 179°; C2-C3-O4-H16 174°; C3-C5-C6-C7 -43°  0.005
3          C1-C2-C3-O4 63°; C2-C3-O4-H16 173°; C3-C5-C6-C7 151°   0.017
4          C1-C2-C3-O4 179°; C2-C3-O4-H16 1°; C3-C5-C6-C7 -5°     0.079
5          C1-C2-C3-O4 65°; C2-C3-O4-H16 2°; C3-C5-C6-C7 -1°      0.085

CC/C=C(/C)O:

conformer  shape                                energy above the lowest (eV)
1          C1-C2-C3-C4 108°; C3-C4-O6-H16 0°    0.000
2          C1-C2-C3-C4 116°; C3-C4-O6-H16 180°  0.042
3          C1-C2-C3-C4 -1°; C3-C4-O6-H16 1°     0.110
4          C1-C2-C3-C4 0°; C3-C4-O6-H16 -180°   0.163

CC/C=C(\O)CB(O)O:

conformer  shape                                                                                                                        energy above the lowest (eV)
1          C1-C2-C3-C4 100°; C3-C4-O5-H16 1°; C3-C4-C6-B7 122°; C4-C6-B7-O8 32°; C6-B7-O8-H19 -1°                                       0.000
2          C1-C2-C3-C4 110°; C3-C4-O5-H16 -1°; C3-C4-C6-B7 -120°; C4-C6-B7-O8 -31°; C6-B7-O8-H19 0°                                     0.000
3          C1-C2-C3-C4 89°; C3-C4-O5-H16 2°; C3-C4-C6-B7 95°; C4-C6-B7-O8 156°; C6-B7-O8-H19 177°                                       0.071
4          C1-C2-C3-C4 113°; C3-C4-O5-H16 156°; C3-C4-C6-B7 -125°; C4-C6-B7-O8 -48°; C6-B7-O8-H19 179°; hydrogen bond O5-H···O8 1.99 Å  0.102

CC/C=C(/O)CC(=O)OC:

conformer  shape                                                                                                                         energy above the lowest (eV)
1          C1-C2-C3-C4 -110°; C3-C4-O5-H17 -152°; C3-C4-C6-C7 127°; C4-C6-C7-O8 45°; C6-C7-O9-C10 -179°; hydrogen bond O5-H···O8 1.93 Å  0.000
2          C1-C2-C3-C4 114°; C3-C4-O5-H17 150°; C3-C4-C6-C7 -128°; C4-C6-C7-O8 -39°; C6-C7-O9-C10 178°; hydrogen bond O5-H···O8 1.92 Å   0.000
3          C1-C2-C3-C4 -111°; C3-C4-O5-H17 151°; C3-C4-C6-C7 -129°; C4-C6-C7-O8 -40°; C6-C7-O9-C10 178°; hydrogen bond O5-H···O8 1.92 Å  0.002
4          C1-C2-C3-C4 -102°; C3-C4-O5-H17 -155°; C3-C4-C6-C7 126°; C4-C6-C7-O8 51°; C6-C7-O9-C10 180°; hydrogen bond O5-H···O8 1.95 Å   0.003
5          C1-C2-C3-C4 113°; C3-C4-O5-H17 -155°; C3-C4-C6-C7 128°; C4-C6-C7-O8 50°; C6-C7-O9-C10 180°; hydrogen bond O5-H···O8 1.93 Å    0.003

CC/C=C(\O)CC(=O)OC:

conformer  shape                                                                                                                         energy above the lowest (eV)
1          C1-C2-C3-C4 122°; C3-C4-O5-H17 -155°; C3-C4-C6-C7 130°; C4-C6-C7-O8 43°; C6-C7-O9-C10 -179°; hydrogen bond O5-H···O8 1.92 Å   0.000
2          C1-C2-C3-C4 -111°; C3-C4-O5-H17 -155°; C3-C4-C6-C7 130°; C4-C6-C7-O8 44°; C6-C7-O9-C10 -178°; hydrogen bond O5-H···O8 1.92 Å  0.001
3          C1-C2-C3-C4 115°; C3-C4-O5-H17 159°; C3-C4-C6-C7 -119°; C4-C6-C7-O8 118°; C6-C7-O9-C10 179°                                   0.084

CC/C=C(/O)CC(N)=O:

conformer  shape                                                                                                                         energy above the lowest (eV)
1          C1-C2-C3-C4 110°; C3-C4-O5-H16 156°; C3-C4-C6-C7 -129°; C4-C6-C7-N8 130°; C6-C7-N8-H19 -180°; hydrogen bond O5-H···O9 1.86 Å  0.000
2          C1-C2-C3-C4 120°; C3-C4-O5-H16 156°; C3-C4-C6-C7 -129°; C4-C6-C7-N8 131°; C6-C7-N8-H19 -179°; hydrogen bond O5-H···O9 1.86 Å  0.001
3          C1-C2-C3-C4 112°; C3-C4-O5-H16 -157°; C3-C4-C6-C7 129°; C4-C6-C7-N8 -129°; C6-C7-N8-H19 6°; hydrogen bond O5-H···O9 1.87 Å    0.002
4          C1-C2-C3-C4 -106°; C3-C4-O5-H16 -2°; C3-C4-C6-C7 98°; C4-C6-C7-N8 56°; C6-C7-N8-H19 -12°                                      0.028
5          C1-C2-C3-C4 112°; C3-C4-O5-H16 -1°; C3-C4-C6-C7 99°; C4-C6-C7-N8 53°; C6-C7-N8-H19 -174°                                      0.032